**Geometry, computed (gas phase, Å, at the energy minimum)**

20
C8H10OSi
C 2.5200 -0.1118 -1.3424
C 1.6366 -1.1842 -1.3003
C 1.3740 0.8950 0.5210
C 0.6166 -1.2159 -0.3550
Si -2.6793 0.4828 -0.4470
C 2.3871 0.9296 -0.4286
H -4.0312 -0.0968 -0.5587
H -2.7747 1.9483 -0.6021
C -0.6042 -0.1818 1.5764
H 3.3110 -0.0888 -2.0785
H -0.2801 0.0585 2.5848
H 3.0735 1.7639 -0.4533
C 0.4776 -0.1731 0.5560
C -2.0198 0.1177 1.2667
H 1.2762 1.7010 1.2373
H -0.0761 -2.0441 -0.3135
H -1.8053 -0.0861 -1.4832
O -1.5524 -1.2332 1.5212
H 1.7418 -1.9992 -2.0025
H -2.5911 0.5181 2.1019

Structure: [SiH3][C@H]1O[C@H]1c1ccccc1

20
C8H10OSi
C -1.2153 1.6486 -1.8528
C -0.5532 2.8257 -1.5146
Si 1.1717 -3.2470 1.2960
H 0.6821 -4.5925 0.9452
H 0.7392 3.7850 -0.0943
H 0.3238 -1.9283 -0.7622
H 0.9648 1.7794 1.3297
C -0.1190 -0.6512 0.9318
C 0.2308 2.8714 -0.3677
C 0.3572 1.7419 0.4345
C -0.2943 0.5599 0.0919
H -1.8341 1.6121 -2.7382
H -0.6535 3.7023 -2.1383
H 0.1916 -0.4682 1.9562
H 2.6131 -3.1620 0.9873
O -1.0949 -1.6747 0.7943
C 0.2493 -1.9474 0.3227
C -1.0888 0.5205 -1.0531
H -1.6156 -0.3921 -1.2965
H 0.9449 -2.9833 2.7283

Structure: [SiH3][C@H]1O[C@@H]1c1ccccc1

43
C14H26O2S
H 1.1858 2.3151 0.3052
H 0.4567 -0.5267 3.7459
C -0.6122 2.8893 -1.6359
C -1.6925 -2.8671 3.0329
H 0.9149 -1.2586 2.2204
O 0.6092 0.3620 -4.1311
H 2.2367 0.2927 1.1944
H 4.1067 -0.4605 0.0088
C 0.1170 -1.2000 2.9611
C -1.4973 0.5719 -2.1202
C 0.3789 1.6046 -3.4845
H -1.3799 3.2973 -2.2955
H -1.3675 -2.3569 0.9624
O 3.4305 0.0055 -0.4843
H 0.2438 3.5653 -1.6602
C -1.8790 -1.9415 1.8333
H 0.4242 -3.3545 3.0385
H -2.0012 -1.1821 -0.9024
H -1.8818 -3.9133 2.8001
H -1.0141 2.8848 -0.6228
H -2.9194 -1.7638 1.5657
C 0.7358 0.7575 -1.1262
H 2.2420 2.2815 -1.1043
C -0.2417 1.4799 -2.0935
H 3.4342 1.5601 0.8931
H 1.3980 -0.0317 -3.7557
H -2.3861 -2.5758 3.8234
C -1.1335 -0.6878 -1.3338
H -0.6187 -1.3985 -1.9857
H -0.3096 2.1490 -4.1317
H 1.3385 0.0717 -1.7290
S -0.9445 0.6661 1.1054
H -0.1321 -2.6915 4.5609
C -1.1663 -0.6751 2.3006
C 1.7130 1.6535 -0.3825
H 0.4638 -0.9959 0.1408
H 1.3066 2.1845 -3.4254
C -0.2396 -2.6126 3.4808
C 2.7355 0.8710 0.4118
H -2.3220 1.0840 -1.6228
C -0.1368 -0.1905 -0.2840
H -1.7896 -0.2026 3.0642
H -1.8066 0.3399 -3.1382

Structure: C[C@]1(CO)CC[C@H](SC2CCCC2)[C@@H]1CCO